**Calculated geometry (gas phase, Å, at the energy minimum)**

O=C(Cc1ccc([N+](=O)[O-])cc1)OC[C@@H]1CO1, C11H11NO5

28
C11H11NO5
O -1.768 -2.126 1.842
C -0.820 -2.017 1.115
C 0.592 -1.714 1.559
C 1.036 -0.379 1.014
C 0.376 0.784 1.413
C 0.736 2.017 0.890
C 1.770 2.067 -0.033
N 2.154 3.366 -0.599
O 3.093 3.387 -1.382
O 1.512 4.347 -0.254
C 2.449 0.933 -0.447
C 2.069 -0.294 0.083
O -0.863 -2.142 -0.230
C -2.166 -2.177 -0.808
C -2.601 -0.787 -1.182
C -1.640 0.270 -1.489
O -2.325 0.231 -0.228
H 1.251 -2.502 1.195
H 0.600 -1.718 2.646
H -0.442 0.721 2.118
H 0.230 2.925 1.178
H 3.247 1.019 -1.167
H 2.578 -1.193 -0.236
H -2.868 -2.621 -0.105
H -2.092 -2.798 -1.698
H -3.590 -0.734 -1.626
H -1.937 1.082 -2.139
H -0.581 0.054 -1.430

Rotational constants (GHz): 0.911, 0.288, 0.257

O=C(Cc1ccccc1)OCBr, C9H9BrO2

21
C9H9BrO2
O 0.052 -2.551 -1.197
C -0.439 -1.461 -1.282
C 0.264 -0.201 -1.705
C 0.640 0.588 -0.471
C -0.042 1.753 -0.134
C 0.284 2.449 1.025
C 1.293 1.981 1.858
C 1.976 0.815 1.527
C 1.650 0.121 0.369
O -1.734 -1.194 -0.948
C -2.426 -2.251 -0.346
Br -2.050 -2.331 1.560
H 1.149 -0.492 -2.265
H -0.395 0.387 -2.340
H -0.833 2.115 -0.777
H -0.251 3.353 1.277
H 1.545 2.520 2.760
H 2.760 0.444 2.172
H 2.173 -0.793 0.117
H -2.133 -3.210 -0.755
H -3.482 -2.044 -0.445

Rotational constants (GHz): 1.011, 0.433, 0.362

O=C(Cc1ccccc1)OCC(F)(F)F, C10H9F3O2

24
C10H9F3O2
O -1.515 1.527 -1.496
C -0.425 1.089 -1.247
C 0.162 -0.191 -1.781
C -0.039 -1.296 -0.770
C -1.226 -2.028 -0.764
C -1.437 -3.016 0.190
C -0.464 -3.281 1.147
C 0.721 -2.554 1.146
C 0.931 -1.563 0.193
O 0.430 1.689 -0.388
C -0.095 2.847 0.238
C 1.011 3.417 1.089
F 0.566 4.512 1.714
F 1.422 2.555 2.018
F 2.071 3.764 0.361
H -0.350 -0.422 -2.711
H 1.222 -0.043 -1.974
H -1.985 -1.818 -1.506
H -2.361 -3.577 0.186
H -0.627 -4.050 1.889
H 1.482 -2.755 1.887
H 1.849 -0.991 0.199
H -0.943 2.598 0.873
H -0.400 3.589 -0.496

Rotational constants (GHz): 1.107, 0.302, 0.266

O=C(Cc1ccccc1)OCC1CC1, C12H14O2

28
C12H14O2
O 0.772 1.446 -0.953
C 0.236 0.378 -0.797
C 0.825 -0.947 -1.218
C 1.456 -1.637 -0.033
C 0.750 -2.597 0.689
C 1.324 -3.211 1.796
C 2.610 -2.866 2.196
C 3.318 -1.902 1.485
C 2.743 -1.292 0.376
O -0.946 0.198 -0.186
C -1.598 1.383 0.317
C -2.620 1.886 -0.649
C -2.938 3.355 -0.631
C -2.184 2.763 -1.787
H 0.035 -1.569 -1.635
H 1.568 -0.744 -1.985
H -0.254 -2.860 0.383
H 0.767 -3.958 2.345
H 3.058 -3.345 3.055
H 4.317 -1.627 1.792
H 3.292 -0.539 -0.174
H -0.845 2.144 0.513
H -2.056 1.069 1.253
H -3.445 1.213 -0.838
H -2.385 3.975 0.060
H -3.964 3.650 -0.785
H -1.129 2.977 -1.864
H -2.707 2.658 -2.725

Rotational constants (GHz): 1.931, 0.305, 0.289

O=C(Cc1ccccc1)OC[C@@H]1CO1, C11H12O3

26
C11H12O3
O -0.044 2.173 2.078
C 0.095 1.896 0.919
C -0.986 1.950 -0.132
C -1.257 0.572 -0.684
C -1.814 -0.408 0.138
C -2.026 -1.693 -0.344
C -1.685 -2.014 -1.655
C -1.130 -1.042 -2.480
C -0.916 0.244 -1.993
O 1.258 1.482 0.366
C 2.295 1.135 1.278
C 2.246 -0.336 1.584
C 1.632 -1.300 0.674
O 0.960 -0.873 1.868
H -0.660 2.612 -0.933
H -1.872 2.371 0.337
H -2.060 -0.167 1.164
H -2.453 -2.445 0.304
H -1.852 -3.014 -2.030
H -0.865 -1.282 -3.499
H -0.476 0.997 -2.634
H 3.235 1.382 0.788
H 2.192 1.717 2.192
H 3.034 -0.678 2.248
H 1.970 -2.328 0.690
H 1.178 -0.950 -0.244

Rotational constants (GHz): 1.099, 0.576, 0.478